**Reaction energies (calculated, gas phase, 298.15 K, machine-learned potential, ±3 kJ/mol)**

reaction: type; reaction enthalpy (kJ/mol); ΔG (kJ/mol)
- C=CC1CCC(CN)C1 + Cl ⇌ CC(Cl)C1CCC(CN)C1: addition of hydrogen chloride to the C=C bond; -75; -29
- C=CC1CCC(CN)C1 + BrBr ⇌ NCC1CCC(C(Br)CBr)C1: addition of bromine to the C=C bond; -126; -77
- C=CC1CCC(CN)C1 + ClCl ⇌ C=CC1(Cl)CCC(CN)C1 + Cl: chlorination of a saturated carbon; -137; -132
- C=CC1CCC(CN)C1 + [H][H] ⇌ CCC1CCC(CN)C1: hydrogenation of the C=C bond; -124; -89
- c1n[nH]c2c1CCS2 + O[N+](=O)[O-] ⇌ O=[N+]([O-])c1n[nH]c2c1CCS2 + O: nitration of the aromatic ring with nitric acid; -115; -110
- c1n[nH]c2c1CCS2 + ClCl ⇌ ClC1CSc2[nH]ncc21 + Cl: chlorination of a saturated carbon; -125; -123
- c1n[nH]c2c1CCS2 + ClCl ⇌ ClC1Cc2cn[nH]c2S1 + Cl: chlorination of a saturated carbon; -118; -116
- c1n[nH]c2c1CCS2 + ClCl ⇌ Clc1n[nH]c2c1CCS2 + Cl: chlorination of the aromatic ring; -118; -116